# Computed isomers of C18H29NO3 (isolated molecules, 298.15 K, from a machine-learned potential, ±0.3 kcal/mol)

isomer	ΔH relative to the lowest isomer listed (kcal/mol)
CC(=O)[C@H]1CCC[C@H]1C(=O)N[C@@H]1CCCC[C@@H]2CCOC[C@@H]21	2.8
CC(=O)[C@H]1CCC[C@H]1C(=O)N[C@H]1CCCC[C@@H]2CCOC[C@H]21	1.4
CC(=O)[C@H]1CCC[C@H]1C(=O)N[C@H]1CCCC[C@@H]2CCOC[C@@H]21	0.5
CC(=O)[C@H]1CCC[C@H]1C(=O)N[C@@H]1CCCC[C@H]2CCOC[C@H]21	0.0